## Isomers, calculated (isolated molecules, 298.15 K)

### C10H17NO (±0.5 kcal/mol)

| isomer | enthalpy above the lowest of these (kcal/mol) |
| --- | --- |
| C1CC[C@@H]2[C@@H]3OC[C@@H]3C[C@H]2NC1 | 10.0 |
| C=C(C)CC(=O)NCC1CCC1 | 0.0 |

### C10H15ClFNO4 (±0.3 kcal/mol)

| isomer | enthalpy above the lowest of these (kcal/mol) |
| --- | --- |
| CO[C@@]1(Cl)CCCC[C@@H]1C(=O)OC/C(F)=N\O | 1.0 |
| CO[C@@]1(Cl)CCCC[C@@H]1C(=O)OC/C(F)=N/O | 1.1 |
| CO[C@@]1(Cl)CCCC[C@H]1C(=O)OC/C(F)=N/O | 0.0 |
| CO[C@@]1(Cl)CCCC[C@H]1C(=O)OC/C(F)=N\O | 0.7 |

### C5H7Br (±0.16 kcal/mol)

| isomer | enthalpy above the lowest of these (kcal/mol) |
| --- | --- |
| C/C=C/C=C/Br | 0.5 |
| C/C=C/C=C\Br | 0.0 |
| C/C=C\C=C/Br | 1.4 |
| C/C=C\C=C\Br | 1.7 |

### C13H20N4O2 (±0.3 kcal/mol)

| isomer | enthalpy above the lowest of these (kcal/mol) |
| --- | --- |
| CN(c1cc[nH]c1)[C@@H]1CC[C@H]2N[C@@H](C(=O)O)N[C@H]2C1 | 1.5 |
| CN(c1cc[nH]c1)[C@@H]1CC[C@@H]2N[C@H](C(=O)O)N[C@@H]2C1 | 0.0 |
| CN(c1cc[nH]c1)[C@@H]1CC[C@H]2N[C@@H](C(=O)O)N[C@@H]2C1 | 0.1 |
| CN(c1cc[nH]c1)[C@@H]1CC[C@@H]2N[C@@H](C(=O)O)N[C@H]2C1 | 1.6 |